## Computed reaction thermochemistry (gas phase, 298.15 K, from a machine-learned potential, ±3 kJ/mol)

{"reaction": "C#CC1CCCC(C(=O)OC)C1 + ClCl → C#CC1CCCC(Cl)(C(=O)OC)C1 + Cl", "type": "chlorination of a saturated carbon", "delta_h_kj_per_mol": -121.2}
{"reaction": "C#CC1CCCC(C(=O)OC)C1 + ClCl → C#CC1CCCC(C(=O)OC)C1Cl + Cl", "type": "chlorination of a saturated carbon", "delta_h_kj_per_mol": -127.5}
{"reaction": "C#CC1CCCC(C(=O)OC)C1 + C → C#CC1CCCC(C)C1 + COC=O", "type": "exchange of groups with methane", "delta_h_kj_per_mol": 36.0}
{"reaction": "C#CC1CCCC(C(=O)OC)C1 + O → C#CC1CCCC(C(=O)O)C1 + CO", "type": "hydrolysis of the C(=O)-O bond", "delta_h_kj_per_mol": 20.5}
{"reaction": "C#CC1CCCC(C(=O)OC)C1 + C → C#C + COC(=O)C1CCCC(C)C1", "type": "exchange of groups with methane", "delta_h_kj_per_mol": 27.1}
{"reaction": "C#CC1CCCC(C(=O)OC)C1 + [H][H] → C=CC1CCCC(C(=O)OC)C1", "type": "hydrogenation of the C#C bond to C=C", "delta_h_kj_per_mol": -168.0}
{"reaction": "CS(=O)CO[N+](=O)[O-] + ClCl → O=[N+]([O-])OCS(=O)CCl + Cl", "type": "chlorination of a saturated carbon", "delta_h_kj_per_mol": -100.3}
{"reaction": "CS(=O)CO[N+](=O)[O-] + O → CS(=O)CO + O[N+](=O)[O-]", "type": "hydrolysis of the nitrate", "delta_h_kj_per_mol": -6.5}
{"reaction": "CS(=O)CO[N+](=O)[O-] + ClCl → CS(=O)C(Cl)O[N+](=O)[O-] + Cl", "type": "chlorination of a saturated carbon", "delta_h_kj_per_mol": -113.6}
{"reaction": "CONC(Cl)C(=O)O + ClCl → O=C(O)C(Cl)NOCCl + Cl", "type": "chlorination of a saturated carbon", "delta_h_kj_per_mol": -127.3}
{"reaction": "CONC(Cl)C(=O)O + C → CONC(C)Cl + O=CO", "type": "exchange of groups with methane", "delta_h_kj_per_mol": 9.0}
{"reaction": "CONC(Cl)C(=O)O + ClCl → CONC(Cl)(Cl)C(=O)O + Cl", "type": "chlorination of a saturated carbon", "delta_h_kj_per_mol": -97.2}
{"reaction": "CONC(Cl)C(=O)O + O → CONC(O)C(=O)O + Cl", "type": "exchange of chlorine for hydroxyl", "delta_h_kj_per_mol": -2.6}
{"reaction": "CONC(Cl)C(=O)O + C → CC(=O)O + CONCCl", "type": "exchange of groups with methane", "delta_h_kj_per_mol": -4.3}
{"reaction": "CONC(Cl)C(=O)O → CONCCl + O=C=O", "type": "loss of carbon dioxide", "delta_h_kj_per_mol": -42.3}
{"reaction": "CONC(Cl)C(=O)O + CO → CONC(Cl)C(=O)OC + O", "type": "esterification with methanol", "delta_h_kj_per_mol": -22.0}
{"reaction": "CONC(Cl)C(=O)O + CN → CNC(=O)C(Cl)NOC + O", "type": "condensation of the acid with methylamine", "delta_h_kj_per_mol": -40.2}
{"reaction": "CC(=O)OC1CC(F)CO1 + ClCl → CC(=O)OC1(Cl)CC(F)CO1 + Cl", "type": "chlorination of a saturated carbon", "delta_h_kj_per_mol": -118.4}
{"reaction": "CC(=O)OC1CC(F)CO1 + ClCl → CC(=O)OC1CC(F)(Cl)CO1 + Cl", "type": "chlorination of a saturated carbon", "delta_h_kj_per_mol": -125.0}
{"reaction": "CC(=O)OC1CC(F)CO1 + O → CC(=O)O + OC1CC(F)CO1", "type": "hydrolysis of the C(=O)-O bond", "delta_h_kj_per_mol": 0.7}
{"reaction": "CC(=O)OC1CC(F)CO1 + C → CC + O=COC1CC(F)CO1", "type": "exchange of groups with methane", "delta_h_kj_per_mol": 42.9}